Enthalpies of isomers (computed, isolated molecules, 298.15 K):

**C12H13FO (±0.2 kcal/mol)**

isomer: enthalpy above the lowest of these (kcal/mol)
C=CC[C@@H](O)/C=C/c1ccc(F)cc1: 0.0
C=CC[C@@H](O)/C=C\c1ccc(F)cc1: 2.4

**C8H9NO2 (±0.2 kcal/mol)**

C#CC/C=C(\C1CC1)[N+](=O)[O-]: 0.0
C#CC/C=C(/C1CC1)[N+](=O)[O-]: 0.9

**C3H5N3O3 (±0.4 kcal/mol)**

NC(=O)NC(=O)NC=O: 0.0
COCOc1nnno1: 112.0
CO[C@@H](O)c1nnon1: 117.0

**C6H10N2O2 (±0.2 kcal/mol)**

CO/C(CCC#N)=N/CO: 0.0
CO/C(CCC#N)=N\CO: 3.5

**C11H16BNO2S2 (±0.3 kcal/mol)**

OB(O)[C@@H]1CCSCC[C@@H]1Sc1ccncc1: 0.0
OB(O)[C@@H]1CCSCC[C@H]1Sc1ccncc1: 0.1

**C14H18N4O3S2 (±1 kcal/mol)**

CSc1cccc2c1NC[C@@H](S(=O)(=O)Nc1onnc1C)CC2: 0.0
O=S(=O)(c1ccccc1)[C@@H]1CCOCC[C@H]1SCc1nnn[nH]1: 2.7
CC1(SCNS(=O)(=O)c2ccc3nnncc3c2)CCOCC1: 14.6

**C4H6N4O4S (±0.6 kcal/mol)**

COC(=O)n1ncnc1S(N)(=O)=O: 0.0
NS(=O)(=O)[C@@H](O)c1ncnnc1O: 9.8
COC(=O)n1cc(S(N)(=O)=O)nn1: 12.3

**C12H12O2 (±0.6 kcal/mol)**

Cc1ccc(CC#CCC(=O)O)cc1: 0.0
O=C(O)CCC#CCc1ccccc1: 0.9
COC(=O)C#CCc1ccc(C)cc1: 14.6
CC(=O)CCC#COc1ccccc1: 34.0